Relaxed molecules, calculated positions (Å). Atoms in the order of the SMILES, hydrogens last

atom x y z
C1 2.546 0.379 -0.752
C2 1.332 0.834 -1.060
C3 0.856 0.945 -2.480
C4 0.325 1.300 -0.044
C5 0.799 1.531 1.384
O6 1.861 1.940 1.777
N7 -0.285 1.251 2.201
C8 -1.367 0.685 1.552
O9 -2.419 0.417 2.076
C10 -0.942 0.422 0.116
C11 -0.722 -1.092 -0.092
C12 -2.060 -1.814 -0.211
C13 0.136 -1.724 1.000
H14 2.906 0.348 0.265
H15 3.219 0.056 -1.535
H16 0.670 1.989 -2.737
H17 1.593 0.546 -3.173
H18 -0.083 0.409 -2.631
H19 -0.017 2.293 -0.362
H20 -0.278 1.429 3.193
H21 -1.742 0.749 -0.547
H22 -0.187 -1.198 -1.037
H23 -2.652 -1.407 -1.031
H24 -2.639 -1.711 0.705
H25 -1.899 -2.875 -0.402
H26 0.326 -2.769 0.758
H27 1.102 -1.231 1.105
H28 -0.375 -1.699 1.964

Bonds of each atom but hydrogen, with their lengths:
C1: C2 1.333, H14 1.079, H15 1.082
C2: C1 1.333, C3 1.502, C4 1.504
C3: C2 1.502, H16 1.091, H17 1.087, H18 1.092
C4: C2 1.504, C5 1.522, C10 1.550, H19 1.097
C5: C4 1.522, O6 1.204, N7 1.386
O6: C5 1.204
N7: C5 1.386, C8 1.383, H20 1.008
C8: N7 1.383, O9 1.205, C10 1.520
O9: C8 1.205
C10: C4 1.550, C8 1.520, C11 1.544, H21 1.089
C11: C10 1.544, C12 1.525, C13 1.526, H22 1.091
C12: C11 1.525, H23 1.090, H24 1.089, H25 1.090
C13: C11 1.526, H26 1.089, H27 1.090, H28 1.091

Double bonds: C1=C2, C5=O6, C8=O9

SMILES: C=C(C)[C@@H]1C(=O)NC(=O)[C@@H]1C(C)C


atom x y z
C1 0.633 0.029 2.653
C2 0.652 0.549 1.428
C3 0.083 -0.136 0.215
C4 -0.980 0.738 -0.445
C5 -1.609 0.132 -1.682
Cl6 -2.458 -1.402 -1.308
C7 1.221 -0.407 -0.746
O8 1.584 0.340 -1.618
O9 1.824 -1.582 -0.494
H10 0.206 -0.947 2.840
H11 1.042 0.567 3.495
H12 1.089 1.528 1.258
H13 -0.341 -1.094 0.514
H14 -0.527 1.686 -0.740
H15 -1.755 0.950 0.291
H16 -2.355 0.797 -2.103
H17 -0.866 -0.099 -2.440
H18 2.559 -1.650 -1.117

Bonds of each atom but hydrogen, with their lengths:
C1: C2 1.331, H10 1.082, H11 1.080
C2: C1 1.331, C3 1.505, H12 1.085
C3: C2 1.505, C4 1.526, C7 1.514, H13 1.089
C4: C3 1.526, C5 1.514, H14 1.091, H15 1.090
C5: C4 1.514, Cl6 1.793, H16 1.084, H17 1.086
Cl6: C5 1.793
C7: C3 1.514, O8 1.204, O9 1.345
O8: C7 1.204
O9: C7 1.345, H18 0.966

Double bonds: C1=C2, C7=O8

SMILES: C=C[C@@H](CCCl)C(=O)O


atom x y z
C1 0.468 2.104 1.896
C2 0.038 0.927 1.403
C3 -0.003 0.783 -0.054
C4 -0.380 -0.310 -0.726
S5 -0.446 -0.268 -2.476
C6 0.842 -1.376 -2.957
O7 -0.084 1.046 -2.922
O8 -1.693 -0.849 -2.878
B9 -0.366 -0.228 2.395
O10 -0.812 0.017 3.660
O11 -0.254 -1.526 2.003
H12 0.771 2.914 1.243
H13 0.554 2.287 2.960
H14 0.282 1.653 -0.640
H15 -0.693 -1.235 -0.264
H16 1.796 -0.978 -2.622
H17 0.805 -1.424 -4.043
H18 0.647 -2.354 -2.528
H19 -0.943 0.946 3.848
H20 -0.528 -2.125 2.702

Bonds of each atom but hydrogen, with their lengths:
C1: C2 1.347, H12 1.084, H13 1.083
C2: C1 1.347, C3 1.465, B9 1.575
C3: C2 1.465, C4 1.337, H14 1.087
C4: C3 1.337, S5 1.752, H15 1.080
S5: C4 1.752, C6 1.766, O7 1.434, O8 1.433
C6: S5 1.766, H16 1.087, H17 1.088, H18 1.086
O7: S5 1.434
O8: S5 1.433
B9: C2 1.575, O10 1.364, O11 1.361
O10: B9 1.364, H19 0.957
O11: B9 1.361, H20 0.960

Double bonds: C1=C2, C3=C4, S5=O7, S5=O8

SMILES: C=C(/C=C/S(C)(=O)=O)B(O)O


atom x y z
S1 0.304 -2.520 1.100
C2 0.529 -0.896 1.867
C3 -0.462 0.129 1.342
Cl4 -0.254 1.642 2.314
C5 -0.299 0.420 -0.096
C6 -1.182 0.524 -1.120
C7 -0.409 0.805 -2.291
C8 0.882 0.848 -1.882
O9 0.972 0.613 -0.546
H10 0.689 -2.159 -0.129
H11 0.368 -1.047 2.932
H12 1.547 -0.544 1.720
H13 -1.482 -0.199 1.519
H14 -2.250 0.410 -1.047
H15 -0.764 0.952 -3.294
H16 1.812 1.025 -2.390

Bonds of each atom but hydrogen, with their lengths:
S1: C2 1.810, H10 1.338
C2: S1 1.810, C3 1.519, H11 1.088, H12 1.087
C3: C2 1.519, Cl4 1.810, C5 1.476, H13 1.086
Cl4: C3 1.810
C5: C3 1.476, C6 1.356, O9 1.362
C6: C5 1.356, C7 1.431, H14 1.077
C7: C6 1.431, C8 1.355, H15 1.074
C8: C7 1.355, O9 1.359, H16 1.074
O9: C5 1.362, C8 1.359

Aromatic bonds: C5:C6, C5:O9, C6:C7, C7:C8, C8:O9

SMILES: SC[C@@H](Cl)c1ccco1